Molecules relaxed and distorted: computed positions (Å); atoms in the order of the SMILES, hydrogens last

**CN(/C=C\c1cccs1)CCN**

Relaxed:
atom x y z
C1 -0.010 -1.363 0.894
N2 0.935 -1.084 -0.160
C3 0.549 -0.615 -1.388
C4 -0.650 -0.153 -1.815
C5 -1.806 0.221 -1.003
C6 -1.871 1.081 0.065
C7 -3.185 1.237 0.586
C8 -4.109 0.504 -0.101
S9 -3.381 -0.388 -1.370
C10 2.328 -0.990 0.216
C11 2.668 0.307 0.953
N12 2.452 1.528 0.191
H13 0.431 -2.107 1.558
H14 -0.286 -0.486 1.487
H15 -0.923 -1.770 0.465
H16 1.341 -0.683 -2.124
H17 -0.739 -0.010 -2.884
H18 -1.007 1.607 0.442
H19 -3.433 1.878 1.417
H20 -5.171 0.448 0.065
H21 2.931 -1.059 -0.693
H22 2.577 -1.846 0.849
H23 2.071 0.364 1.865
H24 3.713 0.273 1.267
H25 1.508 1.549 -0.177
H26 3.069 1.557 -0.610

0.462 eV higher:
atom x y z
C1 -0.024 -1.361 0.867
N2 0.885 -1.061 -0.150
C3 0.535 -0.649 -1.384
C4 -0.618 -0.120 -1.836
C5 -1.823 0.211 -1.040
C6 -1.826 1.049 0.062
C7 -3.154 1.219 0.601
C8 -4.110 0.512 -0.099
S9 -3.363 -0.363 -1.376
C10 2.339 -0.944 0.209
C11 2.678 0.302 0.950
N12 2.473 1.529 0.180
H13 0.449 -2.119 1.538
H14 -0.282 -0.513 1.449
H15 -0.950 -1.758 0.453
H16 1.367 -0.700 -2.126
H17 -0.765 -0.039 -2.884
H18 -1.030 1.617 0.430
H19 -3.434 1.848 1.409
H20 -5.171 0.416 0.034
H21 2.921 -1.052 -0.713
H22 2.597 -1.852 0.851
H23 2.114 0.391 1.873
H24 3.690 0.276 1.215
H25 1.528 1.535 -0.155
H26 3.060 1.585 -0.604

**C#CC/C=C\O[C@H](C=C)NC(C)=O**

Relaxed:
atom x y z
C1 4.196 1.484 -0.585
C2 3.080 1.639 -1.014
C3 1.724 1.802 -1.543
C4 1.136 0.495 -1.994
C5 -0.020 0.009 -1.548
O6 -0.794 0.709 -0.662
C7 -1.649 -0.104 0.121
C8 -2.579 0.782 0.890
C9 -2.598 2.110 0.813
N10 -0.903 -0.939 1.024
C11 -0.605 -2.245 0.737
C12 0.305 -2.931 1.724
O13 -1.053 -2.818 -0.237
H14 5.179 1.357 -0.207
H15 1.087 2.243 -0.779
H16 1.760 2.507 -2.377
H17 1.679 -0.088 -2.723
H18 -0.416 -0.948 -1.865
H19 -2.203 -0.786 -0.527
H20 -3.262 0.252 1.543
H21 -1.924 2.641 0.159
H22 -3.298 2.683 1.402
H23 -0.429 -0.489 1.788
H24 1.185 -3.280 1.189
H25 -0.212 -3.801 2.122
H26 0.612 -2.286 2.544

2.186 eV higher:
atom x y z
C1 4.220 1.523 -0.562
C2 3.104 1.742 -0.988
C3 1.716 1.819 -1.516
C4 1.137 0.501 -2.066
C5 -0.023 0.060 -1.664
O6 -0.813 0.732 -0.640
C7 -1.719 -0.086 0.170
C8 -2.577 0.741 0.892
C9 -2.569 2.133 0.796
N10 -0.919 -0.945 0.980
C11 -0.617 -2.204 0.763
C12 0.290 -2.944 1.798
O13 -1.101 -2.795 -0.306
H14 5.248 1.329 -0.129
H15 1.124 2.164 -0.851
H16 1.716 2.531 -2.350
H17 1.703 -0.121 -2.755
H18 -0.424 -0.902 -1.863
H19 -2.219 -0.779 -0.487
H20 -3.239 0.241 1.493
H21 -1.937 2.621 0.149
H22 -3.266 2.735 1.448
H23 -0.416 -0.491 1.813
H24 1.223 -3.355 1.220
H25 -0.207 -3.714 2.129
H26 0.621 -2.267 2.542

**O=[N+]([O-])N1CCN(CO)CC1**

Relaxed:
atom x y z
O1 3.081 -0.032 1.099
N2 2.377 0.877 0.688
O3 2.282 1.983 1.192
N4 1.677 0.655 -0.496
C5 1.405 -0.754 -0.781
C6 0.229 -1.257 0.040
N7 -0.940 -0.423 -0.214
C8 -2.103 -0.929 0.483
O9 -3.277 -0.302 0.037
C10 -0.668 0.965 0.154
C11 0.492 1.497 -0.665
H12 2.301 -1.332 -0.596
H13 1.158 -0.797 -1.840
H14 0.000 -2.283 -0.247
H15 0.508 -1.258 1.105
H16 -2.137 -2.010 0.324
H17 -2.060 -0.733 1.561
H18 -3.326 -0.442 -0.912
H19 -0.429 1.048 1.226
H20 -1.562 1.555 -0.038
H21 0.742 2.516 -0.396
H22 0.250 1.455 -1.726

0.140 eV higher:
atom x y z
O1 3.081 -0.032 1.099
N2 2.377 0.877 0.688
O3 2.282 1.983 1.192
N4 1.677 0.655 -0.496
C5 1.405 -0.754 -0.781
C6 0.229 -1.257 0.040
N7 -0.940 -0.423 -0.214
C8 -2.103 -0.929 0.483
O9 -3.277 -0.302 0.037
C10 -0.668 0.965 0.154
C11 0.492 1.497 -0.665
H12 2.301 -1.332 -0.596
H13 1.158 -0.797 -1.840
H14 0.000 -2.283 -0.247
H15 0.486 -1.257 1.020
H16 -2.137 -2.010 0.324
H17 -2.060 -0.733 1.561
H18 -3.326 -0.442 -0.912
H19 -0.429 1.048 1.226
H20 -1.562 1.555 -0.038
H21 0.742 2.516 -0.396
H22 0.250 1.455 -1.726

**N=C(CO)CCN**

Relaxed:
atom x y z
N1 0.066 0.324 1.577
C2 -0.065 0.734 0.381
C3 -0.140 2.225 0.171
O4 -0.144 2.923 1.381
C5 -0.158 -0.116 -0.863
C6 0.522 -1.473 -0.772
N7 -0.168 -2.339 0.187
H8 0.082 -0.695 1.610
H9 -1.043 2.456 -0.406
H10 0.715 2.527 -0.446
H11 -0.032 2.239 2.059
H12 -1.217 -0.251 -1.107
H13 0.269 0.444 -1.697
H14 0.578 -1.903 -1.778
H15 1.546 -1.337 -0.422
H16 0.301 -3.231 0.258
H17 -1.110 -2.527 -0.130

0.853 eV higher:
atom x y z
N1 0.077 0.328 1.585
C2 -0.030 0.732 0.450
C3 -0.162 2.250 0.226
O4 -0.083 2.860 1.423
C5 -0.115 -0.114 -0.785
C6 0.512 -1.467 -0.773
N7 -0.206 -2.351 0.175
H8 0.042 -0.648 1.602
H9 -1.068 2.344 -0.434
H10 0.725 2.485 -0.386
H11 -0.055 2.198 2.019
H12 -1.195 -0.282 -1.039
H13 0.306 0.374 -1.715
H14 0.605 -1.971 -1.826
H15 1.580 -1.403 -0.428
H16 0.312 -3.229 0.221
H17 -1.118 -2.613 -0.123

**O=C(O)NC(=O)Nc1ccncc1**

Relaxed:
atom x y z
O1 -2.033 2.194 -0.556
C2 -1.732 2.088 -1.725
O3 -2.274 2.833 -2.699
N4 -0.818 1.224 -2.249
C5 -0.008 0.279 -1.582
O6 0.758 -0.389 -2.238
N7 -0.193 0.237 -0.240
C8 0.464 -0.598 0.668
C9 0.110 -0.478 2.013
C10 0.736 -1.286 2.945
N11 1.672 -2.190 2.641
C12 1.997 -2.288 1.351
C13 1.438 -1.531 0.326
H14 -2.905 3.421 -2.269
H15 -0.663 1.250 -3.244
H16 -0.885 0.881 0.126
H17 -0.642 0.236 2.324
H18 0.472 -1.205 3.991
H19 2.757 -3.019 1.110
H20 1.751 -1.662 -0.694

1.353 eV higher:
atom x y z
O1 -2.076 2.206 -0.530
C2 -1.704 2.054 -1.714
O3 -2.208 2.853 -2.698
N4 -0.819 1.277 -2.273
C5 0.031 0.328 -1.490
O6 0.776 -0.430 -2.245
N7 -0.151 0.216 -0.221
C8 0.551 -0.621 0.720
C9 0.150 -0.461 2.004
C10 0.770 -1.319 2.884
N11 1.738 -2.149 2.657
C12 2.017 -2.269 1.308
C13 1.462 -1.552 0.295
H14 -2.918 3.434 -2.309
H15 -0.606 1.267 -3.267
H16 -0.896 0.813 0.148
H17 -0.663 0.256 2.338
H18 0.500 -1.235 3.970
H19 2.788 -3.020 1.069
H20 1.741 -1.619 -0.658

**C/[N+]([O-])=C/C1CC1**

Relaxed:
atom x y z
C1 -0.476 -1.787 -2.016
N2 0.336 -1.032 -1.059
O3 1.593 -1.236 -1.144
C4 -0.233 -0.226 -0.204
C5 0.558 0.536 0.755
C6 0.182 1.978 1.021
C7 -0.079 0.939 2.064
H8 -0.140 -1.515 -3.012
H9 -1.530 -1.559 -1.887
H10 -0.284 -2.842 -1.849
H11 -1.309 -0.147 -0.248
H12 1.607 0.286 0.754
H13 0.992 2.673 1.176
H14 -0.665 2.375 0.482
H15 -1.102 0.638 2.230
H16 0.551 0.921 2.940

0.209 eV higher:
atom x y z
C1 -0.515 -1.771 -1.987
N2 0.325 -0.995 -1.099
O3 1.594 -1.274 -1.128
C4 -0.233 -0.230 -0.214
C5 0.556 0.549 0.748
C6 0.205 2.001 1.024
C7 -0.077 0.925 2.083
H8 -0.140 -1.574 -3.005
H9 -1.541 -1.546 -1.870
H10 -0.312 -2.837 -1.863
H11 -1.363 -0.137 -0.245
H12 1.597 0.296 0.714
H13 0.997 2.738 1.193
H14 -0.665 2.389 0.520
H15 -1.120 0.659 2.245
H16 0.540 0.905 2.953

**CN(C)[C@H](O)[C@@H](O)CCCl**

Relaxed:
atom x y z
C1 -2.007 -0.102 -1.224
N2 -1.637 0.337 0.118
C3 -2.749 0.067 1.025
C4 -0.416 -0.323 0.585
O5 -0.172 0.009 1.923
C6 0.758 0.121 -0.288
O7 0.839 1.540 -0.231
C8 2.078 -0.452 0.186
C9 3.207 -0.023 -0.727
Cl10 4.761 -0.716 -0.181
H11 -1.290 0.240 -1.965
H12 -2.974 0.328 -1.475
H13 -2.092 -1.196 -1.294
H14 -3.006 -1.002 1.043
H15 -2.493 0.376 2.031
H16 -3.620 0.626 0.690
H17 -0.522 -1.417 0.557
H18 0.150 0.918 1.924
H19 0.589 -0.206 -1.319
H20 -0.073 1.853 -0.304
H21 2.011 -1.541 0.201
H22 2.279 -0.121 1.203
H23 3.053 -0.374 -1.745
H24 3.324 1.055 -0.734

4.057 eV higher:
atom x y z
C1 -1.929 -0.122 -1.450
N2 -1.676 0.346 0.147
C3 -2.742 0.117 0.956
C4 -0.352 -0.224 0.524
O5 -0.228 0.020 1.932
C6 0.879 0.103 -0.339
O7 0.830 1.524 -0.120
C8 2.002 -0.422 0.203
C9 3.161 -0.082 -0.751
Cl10 4.802 -0.581 -0.102
H11 -1.260 0.238 -2.025
H12 -3.015 0.315 -1.458
H13 -2.122 -1.212 -1.230
H14 -3.103 -1.087 1.052
H15 -2.555 0.436 1.944
H16 -3.561 0.635 0.567
H17 -0.442 -1.436 0.510
H18 0.091 0.932 1.933
H19 0.522 -0.286 -1.290
H20 -0.024 1.859 -0.192
H21 2.195 -1.501 0.219
H22 2.301 -0.041 1.111
H23 3.013 -0.488 -1.779
H24 3.335 1.138 -0.779